Calculated forces (±0.009 eV/Å), one bond to hydrogen stretched or pressed. Atoms in the order of the SMILES, hydrogens last

molecule,bond,relaxed length (Å),length (Å),"force on H, away from its neighbour (eV/Å)",energy above the relaxed shape (eV)
CC(=O)CC(=O)OC(=O)CC(N)=O,C1–H14,1.09,1.20,-2.63,0.16
CC[C@H]1C=C[C@H](OC(F)(F)F)C=C1,C2–H17,1.09,1.01,3.64,0.14
O=C(CCCO)OO[N+](=O)[O-],C3–H13,1.09,1.00,3.77,0.15
CN(C)CCN=[N+]=[N-],C1–H10,1.09,1.20,-2.65,0.16
C=C/C=C(/C(=O)CC)c1ccc(OC)cc1,C7–H21,1.09,1.42,-4.36,0.97
CC(=O)N[C@@](N)(C#N)CCC#N,N4–H16,1.00,0.88,8.21,0.43
OC[C@@H]1C=C([C@H]2CO2)C1,C9–H19,1.10,1.42,-4.35,0.97